Geometry and vibrations (calculated, isolated molecules, Å, at the energy minimum):

CC(C)(C)[C@@H]1CO[C@@H]2CCNC[C@@H]2[C@H]1OCc1cccnc1, C18H28N2O2:

Harmonic vibrations (cm^-1): 16, 23, 33, 56, 78, 95, 112, 143, 178, 187, 197, 224, 245, 276, 295, 297, 313, 324, 328, 340, 367, 387, 394, 400, 409, 421, 422, 475, 485, 513, 531, 549, 610, 623, 650, 673, 728, 749, 794, 802, 814, 829, 836, 860, 897, 905, 932, 937, 944, 949, 955, 958, 971, 974, 1006, 1009, 1023, 1030, 1038, 1046, 1052, 1058, 1065, 1090, 1098, 1112, 1119, 1132, 1140, 1150, 1166, 1177, 1213, 1214, 1225, 1235, 1249, 1254, 1262, 1270, 1275, 1297, 1304, 1312, 1330, 1352, 1355, 1362, 1373, 1377, 1387, 1394, 1398, 1402, 1405, 1409, 1414, 1426, 1431, 1440, 1460, 1469, 1482, 1486, 1488, 1493, 1500, 1502, 1506, 1513, 1515, 1516, 1521, 1523, 1622, 1642, 2966, 2990, 3002, 3004, 3019, 3020, 3022, 3030, 3032, 3043, 3046, 3049, 3068, 3084, 3088, 3093, 3096, 3102, 3102, 3103, 3106, 3113, 3151, 3158, 3174, 3186, 3206, 3533
Zero-point energy: 279.1 kcal/mol
Entropy at 298.15 K (vibrations below 60 cm^-1 counted as 60): 607.4 J/(mol K)
Rotational constants (GHz): 0.443, 0.197, 0.169

50
CC(C)(C)[C@@H]1CO[C@@H]2CCNC[C@@H]2[C@H]1OCc1cccnc1 C18H28N2O2
C 0.438 1.104 -2.089
C 0.398 -0.424 -2.048
C -0.857 -0.913 -2.778
C 1.604 -0.941 -2.843
C 0.573 -0.966 -0.593
C 0.050 -2.385 -0.405
O -1.351 -2.408 -0.183
C -1.653 -1.836 1.084
C -3.115 -2.099 1.391
C -4.035 -1.218 0.565
N -3.693 0.179 0.821
C -2.356 0.477 0.320
C -1.327 -0.342 1.088
C 0.107 -0.109 0.601
O 0.999 -0.458 1.675
C 1.263 0.626 2.541
C 2.148 1.661 1.896
C 3.282 1.283 1.179
C 4.066 2.268 0.601
C 3.694 3.600 0.762
N 2.612 3.984 1.440
C 1.864 3.019 1.984
H 1.313 1.495 -1.565
H -0.452 1.549 -1.643
H 0.491 1.441 -3.125
H -1.781 -0.601 -2.302
H -0.882 -1.999 -2.851
H -0.849 -0.512 -3.793
H 2.533 -0.526 -2.451
H 1.672 -2.029 -2.796
H 1.519 -0.658 -3.893
H 1.655 -1.008 -0.442
H 0.237 -2.999 -1.285
H 0.556 -2.852 0.448
H -1.027 -2.329 1.839
H -3.287 -1.886 2.448
H -3.326 -3.154 1.214
H -5.071 -1.382 0.858
H -3.935 -1.481 -0.498
H -4.364 0.782 0.364
H -2.271 0.277 -0.753
H -2.151 1.539 0.474
H -1.376 -0.006 2.128
H 0.245 0.950 0.370
H 1.756 0.194 3.412
H 0.335 1.097 2.885
H 3.526 0.235 1.073
H 4.952 2.018 0.034
H 4.287 4.391 0.323
H 0.981 3.351 2.521

c1ccc(/N=N/c2cccc3c2CCC3)cc1, C15H14N2:

Harmonic vibrations (cm^-1): 16, 54, 66, 78, 144, 172, 208, 233, 239, 255, 315, 408, 415, 487, 500, 504, 538, 565, 583, 612, 624, 643, 700, 723, 756, 781, 802, 829, 858, 869, 892, 916, 926, 932, 946, 995, 996, 997, 1009, 1017, 1021, 1040, 1063, 1078, 1095, 1152, 1168, 1172, 1174, 1193, 1198, 1224, 1246, 1258, 1274, 1308, 1325, 1337, 1343, 1346, 1365, 1477, 1484, 1486, 1493, 1496, 1509, 1516, 1533, 1631, 1635, 1644, 1655, 3031, 3034, 3055, 3096, 3110, 3118, 3178, 3183, 3192, 3195, 3201, 3210, 3220, 3221
Zero-point energy: 159.5 kcal/mol
Entropy at 298.15 K (vibrations below 60 cm^-1 counted as 60): 488.7 J/(mol K)
Rotational constants (GHz): 1.216, 0.224, 0.190

31
c1ccc(/N=N/c2cccc3c2CCC3)cc1 C15H14N2
C -1.932 0.874 -4.926
C -2.913 0.152 -4.258
C -2.710 -0.236 -2.939
C -1.526 0.100 -2.289
N -1.421 -0.349 -0.943
N -0.351 -0.020 -0.379
C -0.234 -0.460 0.965
C -1.241 -1.133 1.668
C -1.024 -1.522 2.981
C 0.190 -1.249 3.618
C 1.180 -0.575 2.921
C 0.971 -0.178 1.599
C 2.192 0.516 1.057
C 2.961 0.890 2.337
C 2.563 -0.178 3.370
C -0.536 0.825 -2.956
C -0.745 1.208 -4.272
H -2.085 1.177 -5.951
H -3.833 -0.109 -4.762
H -3.455 -0.799 -2.395
H -2.179 -1.337 1.175
H -1.807 -2.038 3.519
H 0.348 -1.557 4.643
H 2.769 -0.180 0.442
H 1.951 1.373 0.433
H 2.616 1.865 2.684
H 4.036 0.951 2.183
H 3.233 -1.041 3.314
H 2.588 0.189 4.395
H 0.377 1.074 -2.437
H 0.017 1.768 -4.794

NC(=O)C/C=C/CCc1ccccc1, C12H15NO:

Harmonic vibrations (cm^-1): 28, 36, 42, 68, 81, 126, 156, 217, 278, 307, 328, 361, 375, 411, 430, 494, 495, 554, 574, 591, 628, 689, 713, 760, 774, 804, 863, 868, 897, 916, 945, 964, 990, 996, 1006, 1012, 1019, 1050, 1075, 1093, 1103, 1116, 1172, 1178, 1200, 1228, 1234, 1240, 1296, 1321, 1330, 1340, 1360, 1372, 1378, 1386, 1469, 1485, 1487, 1496, 1533, 1614, 1631, 1652, 1722, 1760, 3032, 3040, 3053, 3077, 3090, 3112, 3122, 3138, 3169, 3172, 3186, 3196, 3207, 3587, 3728
Zero-point energy: 154.4 kcal/mol
Entropy at 298.15 K (vibrations below 60 cm^-1 counted as 60): 491.0 J/(mol K)
Rotational constants (GHz): 0.883, 0.525, 0.380

29
NC(=O)C/C=C/CCc1ccccc1 C12H15NO
N -0.941 -1.123 1.839
C -0.000 -1.583 2.698
O -0.263 -2.303 3.644
C 1.422 -1.102 2.429
C 1.717 -0.817 0.992
C 1.953 0.398 0.494
C 2.171 0.686 -0.957
C 1.073 1.593 -1.535
C -0.301 0.992 -1.407
C -1.255 1.547 -0.556
C -2.517 0.972 -0.422
C -2.838 -0.176 -1.134
C -1.893 -0.741 -1.987
C -0.639 -0.160 -2.122
H -1.893 -1.405 1.980
H -0.707 -0.555 1.045
H 1.570 -0.202 3.030
H 2.077 -1.873 2.831
H 1.702 -1.665 0.313
H 1.957 1.250 1.169
H 2.198 -0.254 -1.511
H 3.136 1.175 -1.103
H 1.093 2.556 -1.021
H 1.294 1.788 -2.586
H -1.010 2.440 0.006
H -3.244 1.421 0.242
H -3.816 -0.625 -1.033
H -2.136 -1.633 -2.548
H 0.088 -0.604 -2.791